## Heats of reaction (computed, gas phase, 298.15 K, ±0.03 eV)

reaction: type | heat of reaction (eV)
CC(C)c1nnno1 + chlorine, ClCl ⇌ CC(C)(Cl)c1nnno1 + hydrogen chloride, Cl: chlorination of a saturated carbon | -1.201
CC(C)c1nnno1 + chlorine, ClCl ⇌ CC(CCl)c1nnno1 + hydrogen chloride, Cl: chlorination of a saturated carbon | -1.168
CC(C)c1nnno1 + methane, C ⇌ ethane, CC + CCc1nnno1: exchange of groups with methane | 0.180
O=C(O)c1c[nH]c2cc(Br)ccc12 + methanol, CO ⇌ COC(=O)c1c[nH]c2cc(Br)ccc12 + water, O: esterification with methanol | -0.202
O=C(O)c1c[nH]c2cc(Br)ccc12 + hydrogen chloride, Cl ⇌ O=C(O)c1c[nH]c2cc(Cl)ccc12 + hydrogen bromide, Br: exchange of bromine for chlorine | 0.049
O=C(O)c1c[nH]c2cc(Br)ccc12 + methylamine, CN ⇌ CNC(=O)c1c[nH]c2cc(Br)ccc12 + water, O: condensation of the acid with methylamine | -0.195
O=C(O)c1c[nH]c2cc(Br)ccc12 + nitric acid, O[N+](=O)[O-] ⇌ O=C(O)c1c[nH]c2cc(Br)cc([N+](=O)[O-])c12 + water, O: nitration of the aromatic ring with nitric acid | -0.959
CC(=O)C1c2cccnc2CCC1(F)Cl + chlorine, ClCl ⇌ CC(=O)C1c2cc(Cl)cnc2CCC1(F)Cl + hydrogen chloride, Cl: chlorination of the aromatic ring | -1.229
CC(=O)C1c2cccnc2CCC1(F)Cl + hydrogen, [H][H] ⇌ CC(O)C1c2cccnc2CCC1(F)Cl: hydrogenation of the C=O bond | -0.630
CC(=O)C1c2cccnc2CCC1(F)Cl + chlorine, ClCl ⇌ O=C(CCl)C1c2cccnc2CCC1(F)Cl + hydrogen chloride, Cl: chlorination of a saturated carbon | -1.088
CC(=O)C1c2cccnc2CCC1(F)Cl + chlorine, ClCl ⇌ CC(=O)C1c2ccc(Cl)nc2CCC1(F)Cl + hydrogen chloride, Cl: chlorination of the aromatic ring | -1.335